# Geometry of CSCC[C@H](C)CN, C6H15NS (computed, isolated molecules, Å, at the energy minimum)

Rotational constants (GHz): 2.357, 0.979, 0.808

23
C6H15NS
C -0.709 -0.739 -1.655
H -0.542 1.908 -2.798
C 0.766 -1.919 0.749
H 1.586 -2.062 1.453
H -0.604 -1.823 -1.679
H 1.197 2.135 -3.040
C 0.447 1.650 -2.421
H -0.663 -0.481 2.542
C 0.131 0.106 2.061
H 1.213 0.110 0.235
C 0.378 -0.449 0.664
H 1.093 -2.302 -0.216
H 1.035 -0.039 2.654
H 0.556 1.997 -1.395
H -0.077 -2.526 1.089
H -1.087 0.829 -0.248
S 0.734 -0.123 -2.553
H -0.027 1.939 2.954
N -0.153 1.542 2.034
H -1.606 -0.488 -2.223
C -0.845 -0.235 -0.221
H -1.705 -0.743 0.230
H -1.118 1.712 1.784